Bonds broken and formed, computed (isolated molecules, 298.15 K, bond dissociation enthalpies in kcal/mol, ±0.6 kcal/mol):

O=C(Cc1ccccc1)NCO + O → O=C(Cc1ccccc1)NO + CO; broken N-C in O=C(Cc1ccccc1)NCO 99.2, O-H in O 118.6; formed N-O in O=C(Cc1ccccc1)NO 71.3, C-H in CO 96.0; ΔH 217.8 - 167.3 = 50.5 kcal/mol